**Calculated conformers (gas phase, atoms numbered as in the SMILES, hydrogens last, ±0.1 kcal/mol)**

O=C[C@@H](/C=C/OC(F)(F)F)C1CCC1

conformer: shape | relative energy (kcal/mol)
1: O1-C2-C3-C4 -115°; C2-C3-C4-C5 -115°; C4-C5-O6-C7 173°; C5-O6-C7-F8 -179°; C2-C3-C11-C12 67° | 0.00
2: O1-C2-C3-C4 132°; C2-C3-C4-C5 -120°; C4-C5-O6-C7 -179°; C5-O6-C7-F8 60°; C2-C3-C11-C12 171° | 0.34
3: O1-C2-C3-C4 132°; C2-C3-C4-C5 -122°; C4-C5-O6-C7 160°; C5-O6-C7-F8 -179°; C2-C3-C11-C12 66° | 0.35
4: O1-C2-C3-C4 118°; C2-C3-C4-C5 111°; C4-C5-O6-C7 -176°; C5-O6-C7-F8 60°; C2-C3-C11-C12 170° | 0.57
5: O1-C2-C3-C4 -116°; C2-C3-C4-C5 -114°; C4-C5-O6-C7 0°; C5-O6-C7-F8 61°; C2-C3-C11-C12 171° | 1.08

O=C[C@@H](/C=C/OC(F)(F)F)c1ccncc1

1: O1-C2-C3-C4 -2°; C2-C3-C4-C5 137°; C4-C5-O6-C7 168°; C5-O6-C7-F8 61°; C2-C3-C11-C12 123° | 0.00
2: O1-C2-C3-C4 -1°; C2-C3-C4-C5 134°; C4-C5-O6-C7 169°; C5-O6-C7-F8 60°; C2-C3-C11-C12 129° | 0.00
3: O1-C2-C3-C4 -9°; C2-C3-C4-C5 -125°; C4-C5-O6-C7 -180°; C5-O6-C7-F8 -60°; C2-C3-C11-C12 -52° | 0.55
4: O1-C2-C3-C4 126°; C2-C3-C4-C5 -116°; C4-C5-O6-C7 169°; C5-O6-C7-F8 -61°; C2-C3-C11-C12 44° | 0.64
5: O1-C2-C3-C4 -7°; C2-C3-C4-C5 7°; C4-C5-O6-C7 -173°; C5-O6-C7-F8 -61°; C2-C3-C11-C12 -81° | 0.81

O=C[C@@H](/C=C\OC(F)(F)F)c1ccncc1

1: O1-C2-C3-C4 -8°; C2-C3-C4-C5 -154°; C4-C5-O6-C7 169°; C5-O6-C7-F8 -179°; C2-C3-C11-C12 -53° | 0.00
2: O1-C2-C3-C4 -7°; C2-C3-C4-C5 -157°; C4-C5-O6-C7 -176°; C5-O6-C7-F8 60°; C2-C3-C11-C12 128° | 0.00
3: O1-C2-C3-C4 -7°; C2-C3-C4-C5 -160°; C4-C5-O6-C7 -163°; C5-O6-C7-F8 60°; C2-C3-C11-C12 127° | 0.07

O=C[C@@H](/C=C/Oc1ccccc1)[C@@H]1CO1

1: O1-C2-C3-C4 -123°; C2-C3-C4-C5 -140°; C4-C5-O6-C7 145°; C5-O6-C7-C8 155°; C2-C3-C13-C14 -112° | 0.00
2: O1-C2-C3-C4 120°; C2-C3-C4-C5 106°; C4-C5-O6-C7 157°; C5-O6-C7-C8 -28°; C2-C3-C13-C14 26° | 0.40
3: O1-C2-C3-C4 148°; C2-C3-C4-C5 -117°; C4-C5-O6-C7 -153°; C5-O6-C7-C8 29°; C2-C3-C13-C14 33° | 0.53
4: O1-C2-C3-C4 -103°; C2-C3-C4-C5 -112°; C4-C5-O6-C7 -2°; C5-O6-C7-C8 -85°; C2-C3-C13-C14 150° | 0.68
5: O1-C2-C3-C4 2°; C2-C3-C4-C5 -121°; C4-C5-O6-C7 -7°; C5-O6-C7-C8 116°; C2-C3-C13-C14 137° | 0.78

O=C[C@@H](/C=C/Oc1ccccc1)[C@H]1CO1

1: O1-C2-C3-C4 -119°; C2-C3-C4-C5 -115°; C4-C5-O6-C7 151°; C5-O6-C7-C8 -30°; C2-C3-C13-C14 91° | 0.00
2: O1-C2-C3-C4 127°; C2-C3-C4-C5 -112°; C4-C5-O6-C7 -154°; C5-O6-C7-C8 30°; C2-C3-C13-C14 -146° | 0.26
3: O1-C2-C3-C4 -132°; C2-C3-C4-C5 130°; C4-C5-O6-C7 -153°; C5-O6-C7-C8 -156°; C2-C3-C13-C14 96° | 0.39
4: O1-C2-C3-C4 -119°; C2-C3-C4-C5 -115°; C4-C5-O6-C7 4°; C5-O6-C7-C8 -98°; C2-C3-C13-C14 92° | 0.45
5: O1-C2-C3-C4 -115°; C2-C3-C4-C5 20°; C4-C5-O6-C7 -152°; C5-O6-C7-C8 26°; C2-C3-C13-C14 93° | 0.89

O=C[C@@H](/C=C\Oc1ccccc1)[C@@H]1CO1

1: O1-C2-C3-C4 -2°; C2-C3-C4-C5 -161°; C4-C5-O6-C7 -147°; C5-O6-C7-C8 24°; C2-C3-C13-C14 138° | 0.00
2: O1-C2-C3-C4 -2°; C2-C3-C4-C5 -156°; C4-C5-O6-C7 154°; C5-O6-C7-C8 149°; C2-C3-C13-C14 138° | 0.03
3: O1-C2-C3-C4 -103°; C2-C3-C4-C5 -118°; C4-C5-O6-C7 158°; C5-O6-C7-C8 151°; C2-C3-C13-C14 150° | 1.00
4: O1-C2-C3-C4 -142°; C2-C3-C4-C5 40°; C4-C5-O6-C7 147°; C5-O6-C7-C8 -22°; C2-C3-C13-C14 -100° | 1.03
5: O1-C2-C3-C4 -121°; C2-C3-C4-C5 -128°; C4-C5-O6-C7 -145°; C5-O6-C7-C8 34°; C2-C3-C13-C14 -106° | 1.39